Computed electron affinities of radicals (isolated molecules, 298.15 K, from a machine-learned potential, ±0.02 eV)

radical: anion, electron affinity (eV)
- [C]#Cc1cnc(C(C)C)cn1: [C-]#Cc1cnc(C(C)C)cn1, 3.533